**Computed isomers (isolated molecules, 298.15 K, ±0.2 kcal/mol)**

C11H13F2NO

isomer,enthalpy above the lowest of these (kcal/mol)
CO/C(Cc1ccc(F)cc1)=N\CCF,4.0
CO/C(Cc1ccc(F)cc1)=N/CCF,0.0

C18H24N4S

isomer,enthalpy above the lowest of these (kcal/mol)
C[C@H](c1cc[nH]c1)[C@H]1CS[C@H]2CCNCC[C@H]2c2ncncc21,3.1
C[C@H](c1cc[nH]c1)[C@@H]1CS[C@H]2CCNCC[C@H]2c2ncncc21,2.4
C[C@H](c1cc[nH]c1)[C@H]1CS[C@@H]2CCNCC[C@H]2c2ncncc21,1.2
C[C@H](c1cc[nH]c1)[C@H]1CS[C@H]2CCNCC[C@@H]2c2ncncc21,0.0

C11H12N2O2S

isomer,enthalpy above the lowest of these (kcal/mol)
CS[C@H]1C(=O)NC(=O)[C@H]1c1ccc(N)cc1,1.2
CS[C@H]1C(=O)NC(=O)[C@@H]1c1ccc(N)cc1,0.0

C10H13N3O2S

isomer,enthalpy above the lowest of these (kcal/mol)
NC(=O)c1csnc1O[C@H]1[C@H]2CCCN[C@H]21,0.9
NC(=O)c1csnc1O[C@H]1[C@@H]2CCCN[C@@H]21,0.0

C6H13NO2

isomer,enthalpy above the lowest of these (kcal/mol)
CO[C@H]1CCC[C@H](O)N1,1.7
CO[C@H]1CCC[C@@H](O)N1,0.0

C7H11NO

isomer,enthalpy above the lowest of these (kcal/mol)
C=CCC(=O)/C=C\CN,2.0
C=CCC(=O)/C=C/CN,0.0

C3H4ClF2N

isomer,enthalpy above the lowest of these (kcal/mol)
FC(F)[C@H]1N[C@H]1Cl,0.5
FC(F)[C@H]1N[C@@H]1Cl,0.0

C8H8F3NO

isomer,enthalpy above the lowest of these (kcal/mol)
N#CC/C=C(/OC(F)(F)F)C1CC1,1.4
N#CC/C=C(\OC(F)(F)F)C1CC1,0.0